## Enthalpies of homolysis, calculated (isolated molecules, 298.15 K, ±1.8 kJ/mol)

### ONc1nn[nH]n1

{"bond": "N-H", "radicals_formed": "ONC1=N[N]N=N1 + hydrogen atom ([H])", "enthalpy_of_homolysis_kj_per_mol": 400.3}
{"bond": "C-N", "radicals_formed": "[NH]O + [c]1nn[nH]n1", "enthalpy_of_homolysis_kj_per_mol": 389.3}
{"bond": "N-H", "radicals_formed": "O[N]c1nn[nH]n1 + hydrogen atom ([H])", "enthalpy_of_homolysis_kj_per_mol": 335.1}
{"bond": "O-H", "radicals_formed": "[O]Nc1nn[nH]n1 + hydrogen atom ([H])", "enthalpy_of_homolysis_kj_per_mol": 321.7}
{"bond": "N-O", "radicals_formed": "hydroxyl radical ([OH]) + [NH]c1nn[nH]n1", "enthalpy_of_homolysis_kj_per_mol": 221.5}

### ONc1nncnc1O

{"bond": "C-O", "radicals_formed": "ONc1[c]ncnn1 + hydroxyl radical ([OH])", "enthalpy_of_homolysis_kj_per_mol": 476.5}
{"bond": "C-H", "radicals_formed": "ONc1nn[c]nc1O + hydrogen atom ([H])", "enthalpy_of_homolysis_kj_per_mol": 468.4}
{"bond": "O-H", "radicals_formed": "[O]c1ncnnc1NO + hydrogen atom ([H])", "enthalpy_of_homolysis_kj_per_mol": 365.4}
{"bond": "C-N", "radicals_formed": "[NH]O + Oc1[c]nncn1", "enthalpy_of_homolysis_kj_per_mol": 354.5}
{"bond": "N-H", "radicals_formed": "O[N]c1nncnc1O + hydrogen atom ([H])", "enthalpy_of_homolysis_kj_per_mol": 323.3}
{"bond": "O-H", "radicals_formed": "[O]Nc1nncnc1O + hydrogen atom ([H])", "enthalpy_of_homolysis_kj_per_mol": 303.9}
{"bond": "N-O", "radicals_formed": "hydroxyl radical ([OH]) + [NH]c1nncnc1O", "enthalpy_of_homolysis_kj_per_mol": 214.3}

### ONc1nncs1

{"bond": "C-H", "radicals_formed": "ONc1nn[c]s1 + hydrogen atom ([H])", "enthalpy_of_homolysis_kj_per_mol": 474.8}
{"bond": "C-N", "radicals_formed": "[NH]O + [c]1nncs1", "enthalpy_of_homolysis_kj_per_mol": 362.4}
{"bond": "N-H", "radicals_formed": "O[N]c1nncs1 + hydrogen atom ([H])", "enthalpy_of_homolysis_kj_per_mol": 323.4}
{"bond": "O-H", "radicals_formed": "[O]Nc1nncs1 + hydrogen atom ([H])", "enthalpy_of_homolysis_kj_per_mol": 311.3}
{"bond": "N-O", "radicals_formed": "hydroxyl radical ([OH]) + [NH]c1nncs1", "enthalpy_of_homolysis_kj_per_mol": 205.9}

### ONc1nnn[nH]1

{"bond": "N-H", "radicals_formed": "ONC1=NN=N[N]1 + hydrogen atom ([H])", "enthalpy_of_homolysis_kj_per_mol": 399.5}
{"bond": "C-N", "radicals_formed": "[NH]O + [c]1nnn[nH]1", "enthalpy_of_homolysis_kj_per_mol": 392.8}
{"bond": "N-H", "radicals_formed": "O[N]c1nnn[nH]1 + hydrogen atom ([H])", "enthalpy_of_homolysis_kj_per_mol": 333.8}
{"bond": "O-H", "radicals_formed": "[O]Nc1nnn[nH]1 + hydrogen atom ([H])", "enthalpy_of_homolysis_kj_per_mol": 316.9}
{"bond": "N-O", "radicals_formed": "hydroxyl radical ([OH]) + [NH]c1nnn[nH]1", "enthalpy_of_homolysis_kj_per_mol": 215.9}

### ONc1nnns1

{"bond": "C-N", "radicals_formed": "[NH]O + [c]1nnns1", "enthalpy_of_homolysis_kj_per_mol": 373.3}
{"bond": "N-H", "radicals_formed": "O[N]c1nnns1 + hydrogen atom ([H])", "enthalpy_of_homolysis_kj_per_mol": 337.5}
{"bond": "O-H", "radicals_formed": "[O]Nc1nnns1 + hydrogen atom ([H])", "enthalpy_of_homolysis_kj_per_mol": 320.1}
{"bond": "N-O", "radicals_formed": "hydroxyl radical ([OH]) + [NH]c1nnns1", "enthalpy_of_homolysis_kj_per_mol": 227.0}

### ONc1nnsc1Cl

{"bond": "C-Cl", "radicals_formed": "ONc1[c]snn1 + chlorine atom ([Cl])", "enthalpy_of_homolysis_kj_per_mol": 383.7}
{"bond": "C-N", "radicals_formed": "[NH]O + Clc1[c]nns1", "enthalpy_of_homolysis_kj_per_mol": 371.2}
{"bond": "N-H", "radicals_formed": "O[N]c1nnsc1Cl + hydrogen atom ([H])", "enthalpy_of_homolysis_kj_per_mol": 325.1}
{"bond": "O-H", "radicals_formed": "[O]Nc1nnsc1Cl + hydrogen atom ([H])", "enthalpy_of_homolysis_kj_per_mol": 316.2}
{"bond": "N-O", "radicals_formed": "hydroxyl radical ([OH]) + [NH]c1nnsc1Cl", "enthalpy_of_homolysis_kj_per_mol": 202.9}